**Isomers (calculated, isolated molecules, 298.15 K)**

C13H24BBrN2O5 (±1.3 kJ/mol)

{"isomer": "CCCC(=O)N(B(O)O)[C@]1(OCC)CC[C@@](Br)(NC(C)=O)C1", "relative_enthalpy_kj_per_mol": 0.0}
{"isomer": "CCCC(=O)N(B(O)O)[C@]1(OCC)CC[C@](Br)(NC(C)=O)C1", "relative_enthalpy_kj_per_mol": 23.6}

C6H13ClN2O (±0.8 kJ/mol)

{"isomer": "CO/C(CCl)=N/CN(C)C", "relative_enthalpy_kj_per_mol": 0.0}
{"isomer": "CO/C(CCl)=N\\CN(C)C", "relative_enthalpy_kj_per_mol": 13.0}

C5H12FN (±1.4 kJ/mol)

{"isomer": "CCC[C@H](F)CN", "relative_enthalpy_kj_per_mol": 0.0}
{"isomer": "CN(C)CCCF", "relative_enthalpy_kj_per_mol": 62.6}
{"isomer": "CCC[C@H](N)CF", "relative_enthalpy_kj_per_mol": 6.7}
{"isomer": "CC(C)CNCF", "relative_enthalpy_kj_per_mol": 5.8}
{"isomer": "NCCCCCF", "relative_enthalpy_kj_per_mol": 21.6}
{"isomer": "C[C@H](CF)CCN", "relative_enthalpy_kj_per_mol": 14.7}

C8H9NO (±0.8 kJ/mol)

{"isomer": "NC(=O)[C@H]1[C@H]2C=CC=C[C@H]21", "relative_enthalpy_kj_per_mol": 24.4}
{"isomer": "NC(=O)[C@@H]1[C@H]2C=CC=C[C@H]21", "relative_enthalpy_kj_per_mol": 0.0}

C9H10FNS (±0.9 kJ/mol)

{"isomer": "C/N=C(/S)Cc1ccc(F)cc1", "relative_enthalpy_kj_per_mol": 16.4}
{"isomer": "C/N=C(\\S)Cc1ccc(F)cc1", "relative_enthalpy_kj_per_mol": 0.0}

C9H14F2N4O (±1.1 kJ/mol)

{"isomer": "CO[C@H](C[C@@H]1N[C@@]1(C)C(F)F)c1nnc[nH]1", "relative_enthalpy_kj_per_mol": 3.5}
{"isomer": "CO[C@H](C[C@H]1N[C@]1(C)C(F)F)c1nnc[nH]1", "relative_enthalpy_kj_per_mol": 4.9}
{"isomer": "CO[C@H](C[C@H]1N[C@@]1(C)C(F)F)c1nnc[nH]1", "relative_enthalpy_kj_per_mol": 8.4}
{"isomer": "CO[C@H](C[C@@H]1N[C@]1(C)C(F)F)c1nnc[nH]1", "relative_enthalpy_kj_per_mol": 0.0}

C13H16O3 (±1.1 kJ/mol)

{"isomer": "C=CO[C@H](/C=C/c1ccc(OC)cc1)CO", "relative_enthalpy_kj_per_mol": 0.0}
{"isomer": "C=CO[C@H](/C=C\\c1ccc(OC)cc1)CO", "relative_enthalpy_kj_per_mol": 8.7}

C12H23N3O3S (±3 kJ/mol)

{"isomer": "COC(=O)CS[C@]12C[C@H]1C[C@H](NNCCO)C[C@H]2N", "relative_enthalpy_kj_per_mol": 153.5}
{"isomer": "COC(=O)[C@H](NCO)[C@]12CNCN[C@H]1C[C@@H](SC)C2", "relative_enthalpy_kj_per_mol": 0.0}